Distorted molecules, computed forces (kJ/mol/nm, ±9) and positions (nm). Atoms in the order of the SMILES, hydrogens last

CO[C@](O)(C=O)CCCl

Energy above the relaxed shape: 80.6 kJ/mol

18
forces, positions
C -2370 2647 511 0.1299 0.1718 0.1275
O 796 -1014 1210 0.0811 0.1291 -0.0005
C -317 1219 -1394 0.0026 0.0094 0.0108
O 360 -883 1490 -0.1080 0.0301 0.0900
C -3110 -479 4668 0.0932 -0.1042 0.0605
O 1499 1313 -4123 0.0667 -0.1498 0.1778
C -621 626 -1927 -0.0496 -0.0041 -0.1305
C 659 1470 2729 -0.1512 -0.1173 -0.1537
Cl 202 -912 -197 -0.0733 -0.2709 -0.1266
H 271 -492 -321 0.1800 0.1014 0.1923
H 87 -590 147 0.1902 0.2612 0.1062
H 1641 -906 -899 0.0377 0.2142 0.1877
H -235 406 -569 -0.0898 -0.0192 0.1736
H 1021 -504 -356 0.1707 -0.1362 -0.0039
H 495 -1335 1084 -0.0967 0.0952 -0.1663
H -58 -328 261 0.0341 -0.0128 -0.2013
H 294 -21 -118 -0.2324 -0.1091 -0.0803
H -616 -216 -2194 -0.1940 -0.1087 -0.2467

CC(=O)CC/C(O)=C/P(C)C

Energy above the relaxed shape: 177.7 kJ/mol

26
forces, positions
C -986 -3042 -487 -0.1680 -0.1284 0.2012
C -1855 -1159 -3670 -0.2123 -0.0008 0.1512
O 485 3082 1804 -0.2006 0.0995 0.2100
C -1137 3793 2973 -0.2831 -0.0009 0.0073
C 1662 1650 1413 -0.1974 0.0754 -0.0910
C -2486 492 479 -0.0605 0.0105 -0.1104
O 133 -1119 -544 -0.0787 -0.1087 -0.1677
C 2431 -1167 -733 0.0521 0.0600 -0.0643
P -943 -268 1836 0.2065 -0.0383 -0.0929
C 5449 3448 -5985 0.2693 -0.0368 0.0888
C -925 2928 1651 0.3152 0.0825 -0.1698
H 477 -137 1001 -0.1151 -0.1126 0.2912
H -524 137 546 -0.1021 -0.1762 0.1247
H 1844 1263 -327 -0.2615 -0.1988 0.2179
H -741 -2647 -970 -0.2981 -0.0971 -0.0211
H 2392 -1589 -670 -0.3878 0.0594 0.0273
H -497 259 -897 -0.2450 0.0809 -0.1854
H -481 -1439 -851 -0.1774 0.1803 -0.0472
H 35 310 14 0.0042 -0.1590 -0.1725
H -229 963 470 0.0605 0.1544 -0.0185
H 433 247 -193 0.2680 0.0640 0.1292
H -4411 -4656 4450 0.2196 -0.0893 0.1481
H -1415 1027 304 0.3752 -0.0830 0.0827
H 1310 -659 -362 0.4158 0.0534 -0.1673
H 37 -308 -576 0.2797 0.1126 -0.2666
H -59 -1408 -674 0.3137 0.1818 -0.1099

N#C[C@H]([SiH3])CCCl

Energy above the relaxed shape: 138.5 kJ/mol

15
forces, positions
N 553 5935 -1934 0.0599 0.2387 -0.1405
C -1599 -8155 3362 0.0546 0.1324 -0.1092
C -948 3333 -2918 0.0226 -0.0134 -0.0514
Si 248 -745 -1704 -0.0973 -0.0967 -0.1664
C -2933 5584 2752 -0.0235 -0.0168 0.0853
C 1484 -512 -1128 0.0677 0.0581 0.1853
Cl -40 272 98 0.2208 -0.0432 0.1931
H 2827 -1771 -172 0.1118 -0.0593 -0.0636
H 35 288 -68 -0.1150 -0.2364 -0.1172
H -305 -25 1105 -0.0416 -0.0986 -0.3110
H -317 228 172 -0.2256 -0.0290 -0.1719
H 2391 -1985 -468 -0.1283 0.0568 0.0952
H 0 -1372 181 -0.0553 -0.1083 0.1256
H -922 -1300 131 0.1057 0.1614 0.1570
H -473 227 590 0.0320 0.0536 0.2852